# Conformers, calculated (gas phase, atoms numbered as in the SMILES, hydrogens last, ±0.004 eV)

## Brc1ccnc(OCC2CCC2)c1

conformer: shape | ΔE (eV)
1: N5-C6-O7-C8 0°; C6-O7-C8-C9 -180°; O7-C8-C9-C10 -53° | 0.000
2: N5-C6-O7-C8 1°; C6-O7-C8-C9 180°; O7-C8-C9-C10 -173° | 0.001
3: N5-C6-O7-C8 -2°; C6-O7-C8-C9 -81°; O7-C8-C9-C10 -170° | 0.013
4: N5-C6-O7-C8 -2°; C6-O7-C8-C9 -98°; O7-C8-C9-C10 -54° | 0.034
5: N5-C6-O7-C8 -5°; C6-O7-C8-C9 -93°; O7-C8-C9-C10 76° | 0.039

## Brc1ccnc2c1CSCC2

conformer: shape; ΔE (eV)
1: differs in other angles; 0.000
2: differs in other angles; 0.032

19
Brc1ccnc2c1CSCC2 conformer 1, 0.000 eV
Br -1.932 1.116 -2.759
C -1.256 -0.090 -1.470
C -1.625 -1.420 -1.570
C -1.099 -2.295 -0.631
N -0.261 -1.921 0.331
C 0.084 -0.629 0.417
C -0.405 0.356 -0.457
C -0.037 1.814 -0.365
S 0.577 2.340 1.241
C 1.760 0.996 1.437
C 1.042 -0.333 1.544
H -2.290 -1.760 -2.348
H -1.357 -3.345 -0.661
H -0.918 2.424 -0.563
H 0.697 2.059 -1.135
H 2.451 1.011 0.593
H 2.330 1.203 2.341
H 0.481 -0.369 2.479
H 1.759 -1.155 1.573

19
Brc1ccnc2c1CSCC2 conformer 2, 0.032 eV
Br -3.015 -1.100 1.591
C -1.883 -0.452 0.226
C -2.461 0.046 -0.934
C -1.617 0.520 -1.927
N -0.284 0.533 -1.826
C 0.247 0.048 -0.705
C -0.503 -0.469 0.364
C 0.248 -0.973 1.552
S 1.373 0.288 2.228
C 2.097 0.949 0.690
C 1.735 0.113 -0.537
H -3.533 0.064 -1.059
H -2.031 0.914 -2.846
H -0.423 -1.231 2.367
H 0.821 -1.862 1.289
H 1.739 1.968 0.556
H 3.176 0.974 0.825
H 2.164 0.561 -1.431
H 2.149 -0.891 -0.424

## Brc1ccncc1CCC[C@]12CC[C@H]1CCSC[C@H]1CCCN[C@H]12

conformer: shape | ΔE (eV)
1: C6-C7-C8-C9 -97°; C7-C8-C9-C10 -177°; C8-C9-C10-C11 -172°; C9-C10-C11-C12 164°; C18 on C19 axial; C11 on C24 equatorial | 0.000
2: C6-C7-C8-C9 -75°; C7-C8-C9-C10 -65°; C8-C9-C10-C11 171°; C9-C10-C11-C12 -74°; C18 on C19 axial; C11 on C24 equatorial | 0.048
3: C6-C7-C8-C9 -99°; C7-C8-C9-C10 68°; C8-C9-C10-C11 -176°; C9-C10-C11-C12 42°; C18 on C19 axial; C11 on C24 equatorial | 0.072
4: C6-C7-C8-C9 -2°; C7-C8-C9-C10 -179°; C8-C9-C10-C11 177°; C9-C10-C11-C12 -74°; C18 on C19 axial; C11 on C24 equatorial | 0.072
5: C6-C7-C8-C9 -100°; C7-C8-C9-C10 67°; C8-C9-C10-C11 78°; C9-C10-C11-C12 -84°; C18 on C19 axial; C11 on C24 equatorial | 0.114